Computed isomers (isolated molecules, 298.15 K):

C6H9NO4 (±0.2 kcal/mol):

isomer: enthalpy above the lowest of these (kcal/mol)
CC(=O)OC/N=C/CC(=O)O: 0.0
CC(=O)OC/N=C\CC(=O)O: 3.4

C13H14N2S (±0.7 kcal/mol):

C/N=C(\Cc1cccs1)c1ccc(N)cc1: 0.9
C=C[C@@H](CN)S/C=C/c1ccc(C#N)cc1: 21.1
N#C[C@@H]1N[C@@H](/C=C/c2ccccc2)CCS1: 11.3
C(#C[C@@H]1CN[C@H]2SCC[C@@H]12)c1ccncc1: 31.4
C/N=C(\Cc1ccc(N)cc1)c1cccs1: 0.0
C[C@@H](/C=C/c1csc(N)c1)c1ccccn1: 4.7

C11H21NO3S (±0.7 kcal/mol):

CO[C@@]12CCCCC[C@@H]1C[C@@H](S(N)(=O)=O)C2: 2.9
CC(=O)NCS[C@@H]1CCOC[C@H]1[C@H](C)CO: 0.0

C9H16S (±0.5 kcal/mol):

S[C@H]1CC[C@H](C2CC2)CC1: 0.0
C=C(/C=C/SC)C(C)(C)C: 10.7

C12H11F3S (±0.3 kcal/mol):

CS/C=C/C=C\c1ccc(C(F)(F)F)cc1: 2.5
CS/C=C\C=C/c1ccc(C(F)(F)F)cc1: 2.2
CS/C=C\C=C\c1ccc(C(F)(F)F)cc1: 0.0
CS/C=C/C=C/c1ccc(C(F)(F)F)cc1: 0.2

C8H12O5S (±0.6 kcal/mol):

C=C[C@@H](OC(=O)COC(C)=O)[S@](C)=O: 6.8
C=C[C@@H](OC(C)=O)OC(=O)C[S@@](C)=O: 0.3
C=C(CO/C=C\CC(=O)O)S(C)(=O)=O: 14.3
CS(=O)(=O)CC(=O)OC(=O)CC1CC1: 2.0
CS(=O)(=O)C[C@@H](O)[C@H](O)c1ccco1: 6.0
COCCS[C@@]1(O)C[C@@]1(C=O)C(=O)O: 11.6
C=C[C@@H](OC(=O)CC(C)=O)S(C)(=O)=O: 0.7
COC(=O)C/C=C/C(=O)CS(C)(=O)=O: 0.0